# Conformers of C#CCC/C(=N/C)NC(C)=O, calculated (isolated molecules, atoms numbered as in the SMILES, hydrogens last, ±0.4 kJ/mol)

| conformer | shape | relative energy (kJ/mol) |
| --- | --- | --- |
| 1 | C2-C3-C4-C5 -53°; C3-C4-C5-N6 116°; C4-C5-N8-C9 -23°; C5-N8-C9-C10 -176° | 0.0 |
| 2 | C2-C3-C4-C5 -176°; C3-C4-C5-N6 104°; C4-C5-N8-C9 -8°; C5-N8-C9-C10 -179° | 1.4 |
| 3 | C2-C3-C4-C5 -72°; C3-C4-C5-N6 -12°; C4-C5-N8-C9 11°; C5-N8-C9-C10 179° | 2.1 |
| 4 | C2-C3-C4-C5 -72°; C3-C4-C5-N6 -12°; C4-C5-N8-C9 11°; C5-N8-C9-C10 179° | 2.5 |
| 5 | C2-C3-C4-C5 64°; C3-C4-C5-N6 89°; C4-C5-N8-C9 -22°; C5-N8-C9-C10 169° | 4.4 |